Computed enthalpies of isomers (isolated molecules, 298.15 K)

**C4H6O4S (±0.018 eV)**

{"isomer": "CSC(C(=O)O)C(=O)O", "delta_h_relative_to_the_lowest_isomer_listed_ev": 0.000}
{"isomer": "CC#CCOS(=O)(=O)O", "delta_h_relative_to_the_lowest_isomer_listed_ev": 2.636}
{"isomer": "O=C(O)COC(=S)CO", "delta_h_relative_to_the_lowest_isomer_listed_ev": 1.024}
{"isomer": "CC(=O)OOC(=O)CS", "delta_h_relative_to_the_lowest_isomer_listed_ev": 2.826}
{"isomer": "O=C[C@H](O)C(=O)OCS", "delta_h_relative_to_the_lowest_isomer_listed_ev": 1.297}
{"isomer": "CSOC(=O)CC(=O)O", "delta_h_relative_to_the_lowest_isomer_listed_ev": 0.676}

**C5H10ClNO (±0.016 eV)**

{"isomer": "N[C@H]1CCC[C@H](Cl)O1", "delta_h_relative_to_the_lowest_isomer_listed_ev": 0.000}
{"isomer": "CON1CC[C@H](Cl)C1", "delta_h_relative_to_the_lowest_isomer_listed_ev": 2.182}

**C12H8F3N3O3 (±0.04 eV)**

{"isomer": "CC(=O)Nc1ccc(C(=O)c2cnoc2)c(C(F)(F)F)n1", "delta_h_relative_to_the_lowest_isomer_listed_ev": 0.000}
{"isomer": "O=C(OCC(F)(F)F)c1cccc(/C=N/c2ncno2)c1", "delta_h_relative_to_the_lowest_isomer_listed_ev": 0.065}
{"isomer": "O=C(Nc1ccc[nH]1)c1ccc(C(F)(F)F)cc1[N+](=O)[O-]", "delta_h_relative_to_the_lowest_isomer_listed_ev": 1.468}

**C11H12O4S (±0.011 eV)**

{"isomer": "CS(=O)(=O)C/C=C/c1cccc(C(=O)O)c1", "delta_h_relative_to_the_lowest_isomer_listed_ev": 0.000}
{"isomer": "CS(=O)(=O)C/C=C\\c1cccc(C(=O)O)c1", "delta_h_relative_to_the_lowest_isomer_listed_ev": 0.085}

**C14H20N4O4S (±0.014 eV)**

{"isomer": "O=C(O)[C@H]1COCO[C@@H]1CNC1(/C=N\\c2ncsn2)CCCC1", "delta_h_relative_to_the_lowest_isomer_listed_ev": 0.145}
{"isomer": "O=C(O)[C@H]1COCO[C@@H]1CNC1(/C=N/c2ncsn2)CCCC1", "delta_h_relative_to_the_lowest_isomer_listed_ev": 0.000}
{"isomer": "O=C(O)[C@H]1COCO[C@H]1CNC1(/C=N/c2ncsn2)CCCC1", "delta_h_relative_to_the_lowest_isomer_listed_ev": 0.121}
{"isomer": "O=C(O)[C@H]1COCO[C@H]1CNC1(/C=N\\c2ncsn2)CCCC1", "delta_h_relative_to_the_lowest_isomer_listed_ev": 0.302}

**C9H14O3S (±0.01 eV)**

{"isomer": "CS(=O)(=O)/C=C\\C(=O)CC1CCC1", "delta_h_relative_to_the_lowest_isomer_listed_ev": 0.104}
{"isomer": "CS(=O)(=O)/C=C/C(=O)CC1CCC1", "delta_h_relative_to_the_lowest_isomer_listed_ev": 0.000}

**C8H15NOS (±0.009 eV)**

{"isomer": "CS[C@]12COCC[C@@H]1CCN2", "delta_h_relative_to_the_lowest_isomer_listed_ev": 0.283}
{"isomer": "CS[C@]12COCC[C@H]1CCN2", "delta_h_relative_to_the_lowest_isomer_listed_ev": 0.000}

**C11H19F2N3S (±0.012 eV)**

{"isomer": "CN1CCN[C@H]1CS[C@]12CN[C@H]1[C@@H](C(F)F)C2", "delta_h_relative_to_the_lowest_isomer_listed_ev": 0.002}
{"isomer": "CN1CCN[C@H]1CS[C@@]12CN[C@@H]1[C@H](C(F)F)C2", "delta_h_relative_to_the_lowest_isomer_listed_ev": 0.000}